Electron affinities of radicals, calculated (isolated molecules, 298.15 K, ±0.02 eV)

{"radical": "[CH2]C(=O)c1ccccc1F", "anion": "[CH2-]C(=O)c1ccccc1F", "electron_affinity_ev": 2.129}
{"radical": "C[Si](C)(C)C1=NC=C[N]1", "anion": "C[Si](C)(C)c1ncc[n-]1", "electron_affinity_ev": 2.761}
{"radical": "[O]C(C=CCCO)C1CCC1", "anion": "[O-]C(C=CCCO)C1CCC1", "electron_affinity_ev": 2.796}